Enthalpies of isomers, calculated (gas phase, 298.15 K)

C8H14N2O (±0.9 kJ/mol)

isomer                 ΔH relative to the lowest isomer listed (kJ/mol)
CC(=O)C/N=C/C=C/N(C)C  0
CC(=O)C/N=C\C=C\N(C)C  9
CC(=O)C/N=C/C=C\N(C)C  23
CC(=O)C/N=C\C=C/N(C)C  31

C10H19N (±2 kJ/mol)

isomer                       ΔH relative to the lowest isomer listed (kJ/mol)
CC(C)[C@@H]1CCC=C[C@H]1CN    0
CC[C@@H]1CCC=C[C@H]1N(C)C    47
CC[C@@H]1C=CCC[C@H]1N(C)C    47
CN(C)[C@@H]1C=C(C(C)(C)C)C1  126
CC(C)/C=C(\C1CC1)N(C)C       134

C17H19N3O4 (±1.4 kJ/mol)

isomer                                          ΔH relative to the lowest isomer listed (kJ/mol)
O=C[C@@H]1CCCC[C@@H]1Oc1ccc(NC(=O)Nc2cocn2)cc1  0
O=C[C@@H]1CCCC[C@H]1Oc1ccc(NC(=O)Nc2cocn2)cc1   1